## Deprotonation enthalpies, calculated (isolated molecules, 298.15 K, from a machine-learned potential, ±2 kJ/mol)

### Nc1ccc(NC(=S)N[N+](=O)[O-])cc1

ion formed,atom,deprotonation enthalpy (kJ/mol)
Nc1ccc(NC(=S)[N-][N+](=O)[O-])cc1,N,1353.9
Nc1ccc([N-]C(=S)N[N+](=O)[O-])cc1,N,1381.7
[NH-]c1ccc(NC(=S)N[N+](=O)[O-])cc1,N,1468.4

### CC(C)(C)C(C)(C)CC#N

ion formed,atom,deprotonation enthalpy (kJ/mol)
CC(C)(C)C(C)(C)[CH-]C#N,C,1553.9

### CS(=O)(=O)c1cccc(C=CC#N)c1

ion formed,atom,deprotonation enthalpy (kJ/mol)
[CH2-]S(=O)(=O)c1cccc(C=CC#N)c1,C,1485.4